Geometry, calculated (isolated molecules, Å, at the energy minimum)

21
C6H10O5
C 2.6663 0.8746 -0.6714
H -3.0718 -2.2749 0.8464
O -2.9119 0.5993 -0.1682
H -0.7430 1.2962 -0.8295
H 0.6133 -1.7647 -0.4693
H -1.8897 -1.5131 1.9067
O 0.1230 -0.0200 0.4940
H -3.7760 0.0105 1.5504
O -1.3457 -1.7504 -0.0807
H 0.1919 -1.8430 1.2771
O 3.7091 1.6293 -0.2716
C -3.0454 -0.1781 0.7397
H 4.4918 1.0686 -0.3441
C 0.1780 0.7291 -0.7190
O 2.7937 -0.2701 -1.0208
H 0.2678 0.0513 -1.5688
C -0.0445 -1.3885 0.3125
H 1.3446 2.2507 0.2591
C 1.3756 1.6453 -0.6455
H 1.3854 2.3359 -1.4915
C -2.3125 -1.4881 0.8945
SMILES: O=CCOCOCCC(=O)O

26
C8H14NO2P
H 0.2682 -0.8149 -1.9227
C 0.0452 0.1175 -1.4031
H 0.0814 0.8577 0.5977
H -1.6657 -0.7537 1.4446
H 3.4220 -1.1242 1.1157
C 0.8333 -1.1416 2.5334
H -0.1145 -1.5616 2.8637
H -1.7628 -1.4550 -0.1607
H -2.4921 1.3915 0.6616
H 0.8768 -0.0854 2.8058
H 1.6286 -1.6709 3.0576
C -1.5506 -0.5313 0.3845
H -3.5653 0.1611 0.0358
H 3.0122 -0.5155 -0.4786
O 1.4387 1.9730 -1.0193
C 2.6878 -0.5407 0.5604
P 1.0681 -1.3928 0.7277
C -1.1191 0.8169 -2.0476
C -0.1101 -0.0972 0.0995
H -0.9698 1.1526 -3.0660
C -2.2766 1.0236 -1.4220
C -2.5460 0.5446 -0.0290
H 2.6672 0.4751 0.9556
O 1.9526 0.6403 -2.6482
H -3.0658 1.5508 -1.9432
N 1.2563 0.9801 -1.7032
SMILES: CP(C)[C@@H]1CCC=C[C@H]1[N+](=O)[O-]

22
C8H6N4O3S
H -2.8059 0.4237 0.3086
C -1.8293 2.7905 1.1842
C 1.6055 -2.0820 -2.0277
N 2.2997 0.6301 0.8157
C -1.7274 0.4285 0.3772
N 1.2415 2.4286 1.3439
H 2.0889 -1.1345 -2.2490
O -3.0325 2.8649 1.0972
H -1.2199 3.6321 1.5418
C 1.0039 0.3282 0.5692
O -2.7834 -2.1497 0.2235
C -1.0751 1.5645 0.8179
N -1.8064 -1.8585 -0.4463
C 0.3785 -0.8279 0.0852
H 3.1120 0.0449 0.7233
H 2.2646 -2.8989 -2.3123
S 1.3477 -2.2647 -0.2452
C 0.3231 1.4975 0.9168
N 2.4154 1.8919 1.2795
H 0.6577 -2.1697 -2.5472
O -1.4526 -2.4201 -1.4720
C -1.0059 -0.7192 0.0157
SMILES: CSc1c([N+](=O)[O-])cc(C=O)c2nn[nH]c12

19
C5H10ClN3
H -0.4248 -2.1230 -0.1710
N 0.6781 -0.3016 -0.3469
H 0.7900 0.8276 -2.1066
C -0.4555 0.3598 1.7561
H 0.7607 -1.8030 1.1263
C -0.3162 0.5744 0.2368
C 0.7175 -0.2109 -1.8051
H -0.6805 2.5819 0.2084
H -1.1747 1.0781 2.1394
H -0.7931 -0.6425 1.9990
N 0.0270 1.9370 -0.1182
Cl 1.0813 0.6432 2.5950
H 0.9044 2.1633 0.3360
H -0.1722 -0.6563 -2.2693
C -1.6844 0.2894 -0.3051
C 0.5591 -1.6935 0.0639
N -2.7251 -0.0114 -0.7116
H 1.5962 -0.7477 -2.1541
H 1.3120 -2.2647 -0.4730
SMILES: CN(C)[C@@](N)(C#N)CCl

16
C4H8N4
C -0.5571 -0.0531 -0.0293
H -0.1647 -0.4884 -2.7320
H 1.3187 0.3736 -0.8969
N -0.5656 0.6592 1.1092
H -0.2751 -2.0377 -1.9166
N -1.8044 -0.2815 -0.3830
N -2.5751 0.3070 0.5686
C 0.3613 -1.1695 -2.0673
C 0.5315 1.1478 1.9115
H 1.2831 -1.4880 -2.5493
H 0.1102 1.7830 2.6825
H 1.2164 1.7243 1.2947
C 0.6737 -0.4941 -0.7403
H 1.0650 0.3191 2.3713
H 1.2287 -1.1746 -0.0903
N -1.8466 0.8729 1.4674
SMILES: CCc1nnnn1C